Conformers, computed (isolated molecules, atoms numbered as in the SMILES, hydrogens last, ±0.4 kJ/mol)

**O=C(Nc1ccnc2ccccc12)[C@H](O)O/N=C(/Cl)c1nnon1**

conformer: shape | relative energy (kJ/mol)
1: O1-C2-N3-C4 -2°; C2-N3-C4-C5 -15°; O1-C2-C14-O15 -19°; C2-C14-O15-H33 2°; C2-C14-O16-N17 -167°; hydrogen bond O15-H···O1 2.02 Å | 0.0
2: O1-C2-N3-C4 4°; C2-N3-C4-C5 -16°; O1-C2-C14-O15 7°; C2-C14-O15-H33 -14°; C2-C14-O16-N17 -82°; hydrogen bond N3-H···N17 2.20 Å; hydrogen bond O15-H···O1 1.99 Å | 0.3
3: O1-C2-N3-C4 5°; C2-N3-C4-C5 -17°; O1-C2-C14-O15 7°; C2-C14-O15-H33 -15°; C2-C14-O16-N17 -81°; hydrogen bond N3-H···N17 2.19 Å; hydrogen bond O15-H···O1 1.99 Å | 2.1
4: O1-C2-N3-C4 0°; C2-N3-C4-C5 0°; O1-C2-C14-O15 -159°; C2-C14-O15-H33 176°; C2-C14-O16-N17 -171°; hydrogen bond N3-H···O15 2.08 Å | 9.2

**O=C(Nc1ccnc2ccccc12)[C@H](O)O/N=C(\Cl)c1nnon1**

1: O1-C2-N3-C4 2°; C2-N3-C4-C5 -9°; O1-C2-C14-O15 9°; C2-C14-O15-H33 -15°; C2-C14-O16-N17 -80°; hydrogen bond N3-H···N17 2.25 Å; hydrogen bond O15-H···O1 1.98 Å | 0.0
2: O1-C2-N3-C4 3°; C2-N3-C4-C5 -11°; O1-C2-C14-O15 8°; C2-C14-O15-H33 -15°; C2-C14-O16-N17 -82°; hydrogen bond N3-H···N17 2.26 Å; hydrogen bond O15-H···O1 1.97 Å | 5.3
3: O1-C2-N3-C4 -1°; C2-N3-C4-C5 -10°; O1-C2-C14-O15 -5°; C2-C14-O15-H33 -9°; C2-C14-O16-N17 -162°; hydrogen bond O15-H···O1 2.01 Å | 11.4
4: O1-C2-N3-C4 0°; C2-N3-C4-C5 -1°; O1-C2-C14-O15 -164°; C2-C14-O15-H33 177°; C2-C14-O16-N17 -174°; hydrogen bond N3-H···O15 2.05 Å | 14.0
5: O1-C2-N3-C4 0°; C2-N3-C4-C5 -6°; O1-C2-C14-O15 -170°; C2-C14-O15-H33 176°; C2-C14-O16-N17 -173°; hydrogen bond N3-H···O15 2.03 Å | 14.0

**O=C(Nc1ccnc2ccccc12)[C@]12CCCS[C@H]1OSC2**

1: O1-C2-N3-C4 2°; C2-N3-C4-C5 -9°; O1-C2-C14-C15 -82°; C2 on C14 axial; C22 on C14 equatorial; O20 on C19 axial | 0.0
2: O1-C2-N3-C4 1°; C2-N3-C4-C5 -4°; O1-C2-C14-C15 -107° | 7.9
3: O1-C2-N3-C4 -1°; C2-N3-C4-C5 1°; O1-C2-C14-C15 -10°; C2 on C14 axial; C22 on C14 equatorial; O20 on C19 axial | 12.3
4: O1-C2-N3-C4 -1°; C2-N3-C4-C5 -3°; O1-C2-C14-C15 4° | 13.7

**O=C(Nc1ccnc2ccccc12)[C@]12CCCS[C@@H]1OSC2**

1: O1-C2-N3-C4 3°; C2-N3-C4-C5 -7°; O1-C2-C14-C15 -23°; C2 on C14 axial; C22 on C14 equatorial; O20 on C19 equatorial; hydrogen bond N3-H···O20 1.92 Å | 0.0
2: O1-C2-N3-C4 3°; C2-N3-C4-C5 -11°; O1-C2-C14-C15 -25°; hydrogen bond N3-H···O20 1.91 Å | 15.0
3: O1-C2-N3-C4 1°; C2-N3-C4-C5 -11°; O1-C2-C14-C15 -21°; hydrogen bond N3-H···O20 1.92 Å | 15.1

**O=C(Nc1ccnc2ccoc12)N[C@H]1CCC[C@H]2C[C@H]21**

1: O1-C2-N3-C4 -2°; C2-N3-C4-C5 -3°; O1-C2-N13-C14 9°; C2-N13-C14-C15 72° | 0.0
2: O1-C2-N3-C4 0°; C2-N3-C4-C5 6°; O1-C2-N13-C14 -12°; C2-N13-C14-C15 159° | 1.9
3: O1-C2-N3-C4 -5°; C2-N3-C4-C5 4°; O1-C2-N13-C14 -9°; C2-N13-C14-C15 78° | 2.7
4: O1-C2-N3-C4 -1°; C2-N3-C4-C5 7°; O1-C2-N13-C14 -10°; C2-N13-C14-C15 134° | 2.7
5: O1-C2-N3-C4 -169°; C2-N3-C4-C5 19°; O1-C2-N13-C14 -11°; C2-N13-C14-C15 158° | 6.6

**O=C(Nc1ccncc1)[C@]1(C(F)F)CO[C@H](F)C1**

1: O1-C2-N3-C4 3°; C2-N3-C4-C5 172°; O1-C2-C10-C11 17°; C2-C10-C11-F12 71° | 0.0
2: O1-C2-N3-C4 -1°; C2-N3-C4-C5 5°; O1-C2-C10-C11 131°; C2-C10-C11-F12 -49° | 10.8
3: O1-C2-N3-C4 2°; C2-N3-C4-C5 178°; O1-C2-C10-C11 -134°; C2-C10-C11-F12 -66° | 11.1